Calculated isomers (isolated molecules, 298.15 K):

**C7H10O5S (±2 kJ/mol)**

isomer	ΔH relative to the lowest isomer listed (kJ/mol)
CS(=O)(=O)CC(=O)/C=C(\O)[C@@H]1CO1	207.3
C=CO[C@@H](/C=C/S(C)(=O)=O)C(=O)O	194.3
CS(=O)(=O)[C@@H]1COC(=O)[C@H]1[C@@H]1CO1	171.7
CC(=O)[C@@H](O)/C=C/C(=O)S(C)(=O)=O	163.6
CS(=O)(=O)C(O)(O)Cc1ccco1	118.0
C=CCC(=O)OC(=O)CS(C)(=O)=O	104.7
C[S@@](=O)/C(O)=C\C(=O)CCC(=O)O	75.8
CSCC(=O)OC(=O)COC(C)=O	0.0

**C10H16NO2P (±1 kJ/mol)**

isomer	ΔH relative to the lowest isomer listed (kJ/mol)
CP(C)C[C@@H](O)[C@H](O)c1ccncc1	1.9
CP(C)C[C@@H](O)[C@@H](O)c1ccncc1	0.0

**C11H19FN4O4 (±1.3 kJ/mol)**

isomer	ΔH relative to the lowest isomer listed (kJ/mol)
ONC[C@@]1(C[C@H](c2ncon2)[C@H](O)F)CNCCOC1	1.7
ONC[C@@]1(C[C@@H](c2ncon2)[C@@H](O)F)CNCCOC1	0.4
ONC[C@@]1(C[C@@H](c2ncon2)[C@H](O)F)CNCCOC1	0.0
ONC[C@@]1(C[C@H](c2ncon2)[C@@H](O)F)CNCCOC1	0.0

**C6H11FN2O2 (±0.9 kJ/mol)**

isomer	ΔH relative to the lowest isomer listed (kJ/mol)
N[C@@H](CF)C(=O)NC[C@H]1CO1	1.2
N[C@@H](CF)C(=O)NC[C@@H]1CO1	0.0

**C6H10F2 (±0.8 kJ/mol)**

isomer	ΔH relative to the lowest isomer listed (kJ/mol)
CC[C@@H]1C[C@@H]1C(F)F	6.2
CC[C@@H]1C[C@H]1C(F)F	0.0

**C7H9F6NO (±3 kJ/mol)**

isomer	ΔH relative to the lowest isomer listed (kJ/mol)
C[C@@H]1CC[C@@](OC(F)(F)F)(C(F)(F)F)N1	2.6
FC(F)(F)O[C@@H]1CNC[C@H](C(F)(F)F)C1	0.0

**C9H13ClO (±0.9 kJ/mol)**

isomer	ΔH relative to the lowest isomer listed (kJ/mol)
O=C[C@@H]1[C@@H]2CCC[C@H]2C[C@@H]1Cl	45.7
O=C[C@@H]1[C@@H]2CCC[C@H]2C[C@H]1Cl	33.0
O=C[C@@H]1[C@@H]2CCC[C@@H]2C[C@@H]1Cl	6.7
O=C[C@@H]1[C@@H]2CCC[C@@H]2C[C@H]1Cl	0.0

**C8H12N2O (±0.9 kJ/mol)**

isomer	ΔH relative to the lowest isomer listed (kJ/mol)
N#C[C@H]1CC[C@@H](C(N)=O)CC1	3.5
N#C[C@H]1CC[C@H](C(N)=O)CC1	0.0